One bond to hydrogen stretched or pressed, calculated positions (Å) and forces (eV/Å, ±0.009). Atoms in the order of the SMILES, hydrogens last

molecule	bond	relaxed length (Å)	length (Å)	force on H, away from its neighbour (eV/Å)	energy above the relaxed shape (eV)
CC(=O)O/C=C/COC(C)=O	C7–H17	1.086	1.194	-2.679	0.161

CC(=O)O/C=C/COC(C)=O

C1: at (1.388, -4.067, -1.202); force (-0.016, 0.003, 0.003)
C2: at (1.098, -2.684, -1.693); force (0.014, -0.001, 0.005)
O3: at (1.421, -2.223, -2.752); force (0.002, -0.003, 0.002)
O4: at (0.400, -1.990, -0.748); force (-0.007, -0.015, 0.009)
C5: at (0.078, -0.684, -1.042); force (0.017, -0.003, -0.038)
C6: at (-0.679, 0.014, -0.204); force (0.056, 0.059, -0.120)
C7: at (-1.045, 1.425, -0.507); force (0.824, 0.697, -2.134)
O8: at (-0.407, 2.352, 0.399); force (0.013, -0.042, -0.125)
C9: at (-0.969, 2.434, 1.619); force (0.006, 0.029, 0.002)
C10: at (-0.226, 3.402, 2.490); force (0.012, 0.000, -0.007)
O11: at (-1.934, 1.793, 1.951); force (-0.030, -0.021, 0.014)
H12: at (0.455, -4.568, -0.948); force (0.004, 0.003, -0.002)
H13: at (1.915, -4.619, -1.971); force (0.005, 0.000, -0.006)
H14: at (1.989, -4.013, -0.297); force (-0.002, 0.003, -0.004)
H15: at (0.479, -0.311, -1.974); force (-0.019, -0.007, 0.037)
H16: at (-1.050, -0.432, 0.708); force (-0.014, 0.013, 0.020)
H17: at (-0.656, 1.748, -1.589); force (-0.884, -0.734, 2.420)
H18: at (-2.121, 1.573, -0.441); force (0.030, 0.029, -0.085)
H19: at (0.718, 2.951, 2.792); force (-0.002, -0.003, -0.003)
H20: at (-0.820, 3.621, 3.370); force (-0.007, -0.004, 0.012)
H21: at (0.000, 4.311, 1.941); force (-0.003, -0.001, -0.004)